Computed conformers of CC(=O)c1snnc1SCC(=O)OC[N+](=O)[O-] (isolated molecules, atoms numbered as in the SMILES, hydrogens last, ±0.004 eV):

conformer: shape | relative energy (eV)
1: C1-C2-C4-S5 -3°; N7-C8-S9-C10 1°; C8-S9-C10-C11 64°; S9-C10-C11-O12 20°; C10-C11-O13-C14 -174° | 0.000
2: C1-C2-C4-S5 -179°; N7-C8-S9-C10 2°; C8-S9-C10-C11 64°; S9-C10-C11-O12 21°; C10-C11-O13-C14 -174° | 0.016
3: C1-C2-C4-S5 -180°; N7-C8-S9-C10 15°; C8-S9-C10-C11 62°; S9-C10-C11-O12 -143°; C10-C11-O13-C14 -176° | 0.101